Computed reaction enthalpies from bond strengths (gas phase, 298.15 K, bond dissociation enthalpies in kJ/mol, ±2 kJ/mol):

CC(=O)NCOC(=O)c1cccc(O)c1 + CCl -> C + CC(=O)NCOC(=O)c1cc(O)cc(Cl)c1
Broken: H-C in CC(=O)NCOC(=O)c1cccc(O)c1 473, C-Cl in CCl 350
Formed: H-C in C 438, C-Cl in CC(=O)NCOC(=O)c1cc(O)cc(Cl)c1 404
ΔH = 823 - 842 = -19 kJ/mol

CC(C)C1=CCCC1 + BrBr -> BrC1=CCCC1 + CC(C)Br
Broken: C-C in CC(C)C1=CCCC1 432, Br-Br in BrBr 192
Formed: C-Br in BrC1=CCCC1 355, C-Br in CC(C)Br 298
ΔH = 624 - 653 = -29 kJ/mol

CC(=O)CC1=CCCS1(=O)=O + N -> CC(=O)CN + O=S1(=O)C=CCC1
Broken: C-C in CC(=O)CC1=CCCS1(=O)=O 432, N-H in N 449
Formed: C-N in CC(=O)CN 338, C-H in O=S1(=O)C=CCC1 490
ΔH = 881 - 828 = 53 kJ/mol